Bonds broken and formed, calculated (gas phase, 298.15 K, bond dissociation enthalpies in kJ/mol, from a machine-learned potential, ±2 kJ/mol)

CC(=O)Nc1cccc(N)c1 + hydrogen, [H][H] → acetamide, CC(N)=O + aniline, Nc1ccccc1: ΔH -41.2 kJ/mol
  broken: N-C in CC(=O)Nc1cccc(N)c1 460.6, H-H in hydrogen, [H][H] 435.4
  formed: N-H in acetamide, CC(N)=O 466.9, C-H in aniline, Nc1ccccc1 470.3

CC#CCC(C)(C)C + chloromethane, CCl → methane, C + CC(C)(C)CC#CCCl: ΔH -2.4 kJ/mol
  broken: H-C in CC#CCC(C)(C)C 379.2, C-Cl in chloromethane, CCl 349.7
  formed: H-C in methane, C 438.0, C-Cl in CC(C)(C)CC#CCCl 293.3

CC(C)C=CCF + chloromethane, CCl → CC=CCF + CC(C)Cl: ΔH -16.7 kJ/mol
  broken: C-C in CC(C)C=CCF 419.0, C-Cl in chloromethane, CCl 349.7
  formed: C-C in CC=CCF 428.6, C-Cl in CC(C)Cl 356.8